Geometry (calculated, gas phase, Å, at the energy minimum)

35
C12H20N2O
H 1.30 -2.35 1.95
O 0.34 1.24 -3.04
H -0.49 2.27 1.90
C -0.72 2.53 -0.68
H -1.36 -0.52 -4.01
C -1.79 -0.82 -3.06
C 0.17 1.41 1.91
C 0.66 -1.52 -0.58
H -1.11 0.20 0.71
H -1.43 -1.83 -2.83
H -0.36 -1.93 -0.59
H 1.20 1.79 1.88
C 0.89 -0.70 -1.84
H 1.90 -0.33 3.24
H 1.17 1.69 -0.66
H 0.77 -1.30 -2.74
C 0.85 -0.68 0.68
C -0.03 0.60 3.18
H 0.17 1.22 4.06
H 0.66 -1.23 4.10
C -0.07 0.55 0.67
C -0.06 0.49 -1.91
H 1.88 -0.31 0.68
H -1.08 0.29 3.25
C 0.63 -1.49 1.95
H -1.87 -0.08 -1.16
H -0.35 1.90 -3.19
N -1.46 0.17 -2.05
H -2.87 -0.86 -3.17
N -1.38 3.48 -0.71
H -0.39 -1.88 1.95
C 0.14 1.34 -0.63
H 1.92 -0.31 -1.85
H 1.34 -2.37 -0.56
C 0.85 -0.64 3.20
SMILES: CN[C@]1(O)CC[C@@H]2CCCC[C@H]2[C@@H]1C#N

30
C9H18FNO
H 2.01 -2.01 -0.82
C 1.34 -0.28 0.26
C -1.81 -0.34 -1.58
H 2.25 -0.47 0.84
H 0.51 2.71 1.12
C -1.87 -0.61 -0.09
H -1.72 0.59 1.68
O 0.01 -1.22 2.04
H 0.38 -2.14 -0.23
H -1.53 -1.62 0.13
H 1.53 0.64 -0.31
H 0.05 1.07 2.98
H 1.48 -0.65 -2.64
H 0.29 -1.93 -2.64
H -2.23 -1.20 -2.12
H 0.78 -1.35 2.60
F -2.67 0.74 -1.85
C 0.62 -1.04 -2.09
H -0.64 0.29 -3.21
H 2.16 2.11 1.25
C -0.47 0.03 -2.17
H -2.93 -0.59 0.17
H -0.13 0.95 -1.68
H -1.03 1.36 0.27
H 1.40 2.87 2.63
N 0.78 0.92 2.29
C 0.25 -0.03 1.31
C -1.12 0.40 0.79
C 1.08 -1.45 -0.70
C 1.22 2.22 1.78
SMILES: CN[C@]1(O)CCCC[C@H](F)CC1

30
C9H18FNO
H -1.36 2.84 0.01
H -0.76 1.83 -1.27
F 0.88 3.71 -0.48
O -2.11 -0.53 -1.20
C -0.69 2.01 -0.20
H 1.37 -1.77 0.51
C 1.96 0.29 0.59
H 3.00 0.10 0.86
H 2.24 -1.22 -0.89
C -1.11 -0.55 -0.19
H -2.00 -3.04 -0.64
C 1.89 1.62 -0.19
H -0.60 0.68 1.51
C 1.46 -0.93 -0.18
C -1.16 0.77 0.58
H -2.96 -0.52 -0.74
H 0.73 2.70 1.24
H -1.77 -3.64 1.00
C 0.18 -0.78 -0.98
H -0.37 -3.30 -0.01
H 0.02 -1.68 -1.58
H 1.43 0.40 1.54
H -0.89 -1.50 1.59
C 0.70 2.49 0.17
N -1.45 -1.60 0.75
H 0.28 0.03 -1.71
H 2.77 2.22 0.03
H 1.90 1.44 -1.26
H -2.20 0.90 0.88
C -1.38 -2.97 0.25
SMILES: CN[C@]1(O)CCCC[C@@H](F)CC1

41
C14H18N2O4S3
H -2.81 1.85 -4.39
H 3.88 -3.22 -0.50
H -2.31 0.59 -0.02
H -1.30 0.11 -2.57
H 1.34 -3.15 0.98
H 0.73 1.45 -2.19
C 0.62 0.55 -1.59
S 2.69 -1.67 3.25
O 2.43 -0.66 0.74
C -3.60 1.56 -3.71
C 0.17 1.46 3.93
H 1.16 1.58 4.37
H -0.27 2.68 0.14
C -3.54 1.75 -2.35
H -0.22 0.47 4.12
H 4.67 -2.68 2.13
H 1.76 1.55 -0.00
C 2.79 -3.26 -0.47
C 4.09 -1.76 2.08
C 0.89 0.91 -0.12
N -4.73 0.96 -4.19
C -0.84 0.10 -1.58
H 4.64 -0.84 1.95
C -0.74 1.48 1.78
C -1.53 1.07 -0.61
O 0.25 -1.04 1.15
S -5.00 1.16 -1.64
O -1.84 1.29 2.24
N 2.34 -3.07 0.90
H -6.50 0.21 -3.33
S -2.27 2.51 -1.44
C -0.41 1.61 0.31
H 1.30 -0.20 -1.98
C -5.54 0.69 -3.20
H -0.52 2.21 4.31
O 0.37 1.64 2.52
H 2.48 -4.25 -0.80
C 1.12 -0.36 0.67
C 2.76 -1.85 1.46
H 2.40 -2.52 -1.18
H -0.92 -0.91 -1.18
SMILES: CN[C@]1(OC(=O)[C@H]2CC[C@H](Sc3cncs3)[C@H]2C(=O)OC)CS1

41
C14H18N2O4S3
C -2.15 -1.37 0.26
C 1.08 -1.61 -4.04
O 0.47 2.40 1.69
H 1.33 -2.48 -4.63
H -3.88 0.99 -0.12
S -0.48 -0.90 -4.15
N 2.54 0.81 2.82
C -2.16 0.56 -1.30
O -2.07 -2.34 -0.67
H 1.84 0.62 -1.89
C 1.30 0.03 -2.61
H 4.31 -0.17 3.36
H -1.62 0.42 1.86
C -1.38 -0.15 -0.19
S 3.30 1.56 0.17
H -2.71 -0.13 -1.93
H -2.63 -4.20 -1.19
C 3.35 -0.20 0.66
H 2.05 1.67 3.05
N 1.90 -1.04 -3.21
C 0.16 1.32 1.27
C -0.00 0.27 -2.97
C -3.05 1.55 -0.54
C -2.14 2.08 0.57
H 4.56 1.48 2.74
H 2.93 -0.89 -0.06
H -0.41 -0.51 -0.55
H 3.87 1.21 4.35
O 1.05 0.31 1.10
S -1.04 1.53 -2.38
H -2.71 2.45 1.42
O -2.79 -1.47 1.27
H -2.44 -3.97 0.57
C -2.80 -3.53 -0.35
C 2.39 0.58 1.45
C 3.90 0.84 3.33
H -3.86 -3.30 -0.25
H 4.26 -0.52 1.13
H -1.53 2.90 0.21
C -1.25 0.88 0.95
H -3.45 2.33 -1.18
SMILES: CN[C@]1(OC(=O)[C@H]2CC[C@@H](Sc3cncs3)[C@@H]2C(=O)OC)CS1

45
C11H22N6O6
H -2.31 3.24 -0.34
H -0.52 -4.61 1.55
C 1.42 1.55 -0.64
H 2.97 3.61 -1.39
H 0.40 -2.56 2.64
O 0.21 -4.02 1.37
H -2.88 -0.39 3.08
H 1.19 1.08 2.15
O 1.41 2.41 0.22
N -1.26 1.65 0.49
C 2.45 1.45 -1.73
N 2.04 2.88 -3.22
O -2.32 -0.64 2.32
H -3.81 -3.11 -1.38
H 4.07 2.72 -2.47
N -0.27 -2.77 1.91
C -0.08 -0.33 1.45
C -1.12 -0.12 2.57
H -2.72 -2.47 0.72
H 2.66 -0.70 3.00
H -1.84 -3.71 -0.19
C 1.86 1.41 -3.15
C 3.04 2.81 -2.13
H -1.15 2.52 -1.47
H 2.51 0.85 -3.83
C -2.19 -2.68 -0.21
N 1.23 0.10 1.88
H -0.59 2.28 0.91
C -1.87 2.30 -0.67
H -3.35 -1.55 -1.44
O -0.85 0.48 3.58
C -0.60 0.44 0.20
C -0.99 -1.77 -0.31
H 3.14 0.66 -1.46
O -1.47 -0.42 -0.42
O 0.53 0.56 -0.75
H 1.31 -0.29 3.86
H -2.65 1.67 -1.07
H -0.45 -2.01 -1.23
H 0.84 1.06 -3.26
H 2.39 3.23 -4.10
C -0.01 -1.77 0.88
H 1.01 -1.88 0.51
N 1.65 -0.70 3.00
N -3.00 -2.50 -1.42
SMILES: CN[C@]1(OC(=O)C2CNC2)O[C@H](CN)[C@H](NO)[C@]1(NN)C(=O)O